**Computed reaction thermochemistry (gas phase, 298.15 K, from a machine-learned potential, ±4 kJ/mol)**

reaction                                                                                                       type                                                heat of reaction (kJ/mol)
CC(=O)OCC(=O)C=CCC1CC1 + hydrogen ([H][H]) = CC(=O)OCC(O)C=CCC1CC1                                             hydrogenation of the C=O bond                       -63
CC(=O)OCC(=O)C=CCC1CC1 + water (O) = acetic acid (CC(=O)O) + O=C(C=CCC1CC1)CO                                  hydrolysis of the C(=O)-O bond                      0
CC(=O)OCC(=O)C=CCC1CC1 + methylamine (CN) = CN=C(C=CCC1CC1)COC(C)=O + water (O)                                imine formation with methylamine                    -2
CC(=O)OCC(=O)C=CCC1CC1 + hydrogen cyanide (C#N) = CC(=O)OCC(O)(C#N)C=CCC1CC1                                   addition of hydrogen cyanide to the carbonyl group  -38
CC(=O)OCC(=O)C=CCC1CC1 + methanol (CO) = COC(O)(C=CCC1CC1)COC(C)=O                                             addition of methanol to the carbonyl group          -26
CC(=O)OCC(=O)C=CCC1CC1 + 1,3-butadiene (C=CC=C) = CC(=O)OCC(=O)C1CC=CCC1CC1CC1                                 Diels-Alder reaction with 1,3-butadiene             -161
CC(=O)OCC(=O)C=CCC1CC1 + methane (C) = methylcyclopropane (CC1CC1) + CC=CC(=O)COC(C)=O                         exchange of groups with methane                     11
CC(=O)OCC(=O)C=CCC1CC1 + hydrogen bromide (Br) = CC(=O)OCC(=O)C(Br)CCC1CC1                                     addition of hydrogen bromide to the C=C bond        -62
CC(=O)OCC(=O)C=CCCc1ccccc1 + hydrogen chloride (Cl) = CC(=O)OCC(=O)CC(Cl)CCc1ccccc1                            addition of hydrogen chloride to the C=C bond       -61
CC(=O)OCC(=O)C=CCCc1ccccc1 + 1,3-butadiene (C=CC=C) = CC(=O)OCC(=O)C1CC=CCC1CCc1ccccc1                         Diels-Alder reaction with 1,3-butadiene             -153
CC(=O)OCC(=O)C=CCCc1ccccc1 + chlorine (ClCl) = CC(=O)OC(Cl)C(=O)C=CCCc1ccccc1 + hydrogen chloride (Cl)         chlorination of a saturated carbon                  -109
CC(=O)OCC(=O)C=CCCc1ccccc1 + water (O) = CC(=O)OCC(O)(O)C=CCCc1ccccc1                                          hydration of the carbonyl group                     -20
CC(=O)OCC(=O)C=CCCc1ccccc1 + nitric acid (O[N+](=O)[O-]) = CC(=O)OCC(=O)C=CCCc1ccccc1[N+](=O)[O-] + water (O)  nitration of the aromatic ring with nitric acid     -113
CC(=O)OCC(=O)C=CCCc1ccccc1 + methanol (CO) = COC(O)(C=CCCc1ccccc1)COC(C)=O                                     addition of methanol to the carbonyl group          -38
CC(=O)OCC(=O)C=CCCc1ccccc1 + water (O) = CC(=O)OCC(=O)C(O)CCCc1ccccc1                                          addition of water to the C=C bond                   -41
CC(=O)OCC(=O)C=CCCc1ccccc1 + hydrogen ([H][H]) = CC(=O)OCC(O)C=CCCc1ccccc1                                     hydrogenation of the C=O bond                       -60